**Enthalpies of isomers (calculated, gas phase, 298.15 K)**

C11H12O3 (±1 kJ/mol)

isomer: relative enthalpy (kJ/mol)
CC(=O)O[C@H](O)/C=C\c1ccccc1: 7.3
CC(=O)O[C@H](O)/C=C/c1ccccc1: 0.0

C11H15NO2 (±3 kJ/mol)

CC(=O)c1cccc(OCN(C)C)c1: 94.6
CCCOC(=O)c1cccc(CN)c1: 0.0

C17H26FN3O3 (±1.4 kJ/mol)

CC(C)(C/C=C\[C@]12CCCC[C@@H]1OCC2)Oc1onc(NN)c1F: 26.1
CC(C)(C/C=C/[C@]12CCCC[C@@H]1OCC2)Oc1onc(NN)c1F: 8.6
CC(C)(C/C=C/[C@]12CCCC[C@H]1OCC2)Oc1onc(NN)c1F: 0.0
CC(C)(C/C=C\[C@]12CCCC[C@H]1OCC2)Oc1onc(NN)c1F: 12.9

C7H15NO4Si (±2 kJ/mol)

C[Si](C)(CO)[C@H]1C[C@@H]([N+](=O)[O-])CO1: 409.5
C[Si](C)(C)COC(=O)OCC(N)=O: 0.0
CC(=O)O[C@H](C[N+](=O)[O-])[Si](C)(C)C: 288.8